# Conformers (computed, gas phase, atoms numbered as in the SMILES, hydrogens last, ±0.004 eV)

## CC[C@@](N)(O)Cc1ccc(C)cc1

conformer  shape                                                                                       energy above the lowest (eV)
1          C1-C2-C3-N4 -59°; C2-C3-N4-H19 66°; C2-C3-O5-H21 176°; C2-C3-C6-C7 -178°; C3-C6-C7-C8 86°   0.000
2          C1-C2-C3-N4 -173°; C2-C3-N4-H19 -71°; C2-C3-O5-H21 -163°; C2-C3-C6-C7 64°; C3-C6-C7-C8 89°  0.057
3          C1-C2-C3-N4 -62°; C2-C3-N4-H19 -166°; C2-C3-O5-H21 -82°; C2-C3-C6-C7 171°; C3-C6-C7-C8 76°  0.068
4          C1-C2-C3-N4 -60°; C2-C3-N4-H19 -176°; C2-C3-O5-H21 -72°; C2-C3-C6-C7 63°; C3-C6-C7-C8 88°   0.082
5          C1-C2-C3-N4 58°; C2-C3-N4-H19 56°; C2-C3-O5-H21 -58°; C2-C3-C6-C7 176°; C3-C6-C7-C8 82°     0.086

## CC[C@@](N)(O)OC

conformer  shape                                                                       energy above the lowest (eV)
1          C1-C2-C3-N4 -177°; C2-C3-N4-H13 53°; C2-C3-O5-H15 -158°; C2-C3-O6-C7 -169°  0.000
2          C1-C2-C3-N4 62°; C2-C3-N4-H13 52°; C2-C3-O5-H15 -159°; C2-C3-O6-C7 -169°    0.004
3          C1-C2-C3-N4 63°; C2-C3-N4-H13 -163°; C2-C3-O5-H15 -178°; C2-C3-O6-C7 -57°   0.033
4          C1-C2-C3-N4 -180°; C2-C3-N4-H13 161°; C2-C3-O5-H15 66°; C2-C3-O6-C7 169°    0.041
5          C1-C2-C3-N4 -58°; C2-C3-N4-H13 79°; C2-C3-O5-H15 55°; C2-C3-O6-C7 180°      0.052

## CC[C@@](N)(O)c1ccc(Cl)cc1

conformer  shape                                                                       energy above the lowest (eV)
1          C1-C2-C3-N4 -179°; C2-C3-N4-H18 -177°; C2-C3-O5-H20 -180°; C2-C3-C6-C7 82°  0.000
2          C1-C2-C3-N4 179°; C2-C3-N4-H18 175°; C2-C3-O5-H20 -55°; C2-C3-C6-C7 -105°   0.023
3          C1-C2-C3-N4 -175°; C2-C3-N4-H18 -163°; C2-C3-O5-H20 -80°; C2-C3-C6-C7 67°   0.042
4          C1-C2-C3-N4 -61°; C2-C3-N4-H18 60°; C2-C3-O5-H20 -55°; C2-C3-C6-C7 78°      0.053
5          C1-C2-C3-N4 66°; C2-C3-N4-H18 -168°; C2-C3-O5-H20 -75°; C2-C3-C6-C7 95°     0.078

## CCCC(N)(N)O

conformer  shape                                                                                         energy above the lowest (eV)
1          C1-C2-C3-C4 176°; C2-C3-C4-N5 62°; C3-C4-N5-H15 178°; C3-C4-N6-H17 -68°; C3-C4-O7-H19 -165°   0.000
2          C1-C2-C3-C4 177°; C2-C3-C4-N5 59°; C3-C4-N5-H15 176°; C3-C4-N6-H17 -60°; C3-C4-O7-H19 -68°    0.053
3          C1-C2-C3-C4 174°; C2-C3-C4-N5 57°; C3-C4-N5-H15 -63°; C3-C4-N6-H17 -180°; C3-C4-O7-H19 -71°   0.054
4          C1-C2-C3-C4 -65°; C2-C3-C4-N5 -171°; C3-C4-N5-H15 66°; C3-C4-N6-H17 65°; C3-C4-O7-H19 164°    0.063
5          C1-C2-C3-C4 -94°; C2-C3-C4-N5 178°; C3-C4-N5-H15 -68°; C3-C4-N6-H17 -65°; C3-C4-O7-H19 -166°  0.092

## CCC[C@@](N)(O)C(C)C

conformer  shape                                                                                        energy above the lowest (eV)
1          C1-C2-C3-C4 -176°; C2-C3-C4-N5 67°; C3-C4-N5-H17 -78°; C3-C4-O6-H19 -160°; C3-C4-C7-C8 -51°  0.000
2          C1-C2-C3-C4 174°; C2-C3-C4-N5 177°; C3-C4-N5-H17 55°; C3-C4-O6-H19 177°; C3-C4-C7-C8 53°     0.005
3          C1-C2-C3-C4 -174°; C2-C3-C4-N5 -56°; C3-C4-N5-H17 63°; C3-C4-O6-H19 58°; C3-C4-C7-C8 -66°    0.026
4          C1-C2-C3-C4 -176°; C2-C3-C4-N5 -56°; C3-C4-N5-H17 -63°; C3-C4-O6-H19 -170°; C3-C4-C7-C8 71°  0.038
5          C1-C2-C3-C4 64°; C2-C3-C4-N5 173°; C3-C4-N5-H17 -69°; C3-C4-O6-H19 -162°; C3-C4-C7-C8 59°    0.076

## CCC[C@@](N)(O)P(C)C

conformer  shape                                                                                         energy above the lowest (eV)
1          C1-C2-C3-C4 -177°; C2-C3-C4-N5 64°; C3-C4-N5-H17 45°; C3-C4-O6-H19 -162°; C3-C4-P7-C8 -161°   0.000
2          C1-C2-C3-C4 -178°; C2-C3-C4-N5 -56°; C3-C4-N5-H17 -71°; C3-C4-O6-H19 -164°; C3-C4-P7-C8 -64°  0.013
3          C1-C2-C3-C4 -166°; C2-C3-C4-N5 60°; C3-C4-N5-H17 58°; C3-C4-O6-H19 174°; C3-C4-P7-C8 -38°     0.070
4          C1-C2-C3-C4 -62°; C2-C3-C4-N5 76°; C3-C4-N5-H17 42°; C3-C4-O6-H19 -159°; C3-C4-P7-C8 -161°    0.074
5          C1-C2-C3-C4 -64°; C2-C3-C4-N5 -49°; C3-C4-N5-H17 57°; C3-C4-O6-H19 63°; C3-C4-P7-C8 68°       0.090